**Calculated conformers (isolated molecules, atoms numbered as in the SMILES, hydrogens last, from a machine-learned potential, ±0.4 kJ/mol)**

Clc1ccc([C@@H]2[C@H]3[C@H](c4ccncc4)[C@@H]23)cc1

| conformer | shape | relative energy (kJ/mol) |
| --- | --- | --- |
| 1 | C4-C5-C6-C7 35°; C7-C8-C9-C10 57° | 0.0 |
| 2 | C4-C5-C6-C7 126°; C7-C8-C9-C10 56° | 8.0 |

C1C[C@@H]2CN[C@@H](S[C@@]34CC[C@@H]3O4)S[C@@H]2O1

| conformer | shape | relative energy (kJ/mol) |
| --- | --- | --- |
| 1 | N5-C6-S7-C8 -46°; C6-S7-C8-C9 101°; C2 on C3 axial; S7 on C6 axial; O15 on C14 equatorial | 0.0 |
| 2 | N5-C6-S7-C8 -67°; C6-S7-C8-C9 -173°; C2 on C3 axial; S7 on C6 axial; O15 on C14 equatorial; hydrogen bond N5-H···O12 2.16 Å | 1.3 |
| 3 | N5-C6-S7-C8 102°; C6-S7-C8-C9 80°; C2 on C3 axial; S7 on C6 axial; O15 on C14 equatorial | 4.5 |
| 4 | N5-C6-S7-C8 -164°; C6-S7-C8-C9 175°; C2 on C3 axial; S7 on C6 axial; O15 on C14 equatorial | 8.2 |
| 5 | N5-C6-S7-C8 -177°; C6-S7-C8-C9 -98°; C2 on C3 axial; S7 on C6 axial; O15 on C14 equatorial | 12.3 |

C1C[C@@H]2CN[C@H](S[C@@]34CC[C@@H]3O4)S[C@H]2O1

| conformer | shape | relative energy (kJ/mol) |
| --- | --- | --- |
| 1 | N5-C6-S7-C8 41°; C6-S7-C8-C9 61°; C2 on C3 equatorial; S7 on C6 axial; O15 on C14 equatorial | 0.0 |
| 2 | N5-C6-S7-C8 61°; C6-S7-C8-C9 -179°; C2 on C3 equatorial; S7 on C6 axial; O15 on C14 equatorial | 4.2 |
| 3 | N5-C6-S7-C8 -180°; C6-S7-C8-C9 94°; C2 on C3 equatorial; S7 on C6 axial; O15 on C14 equatorial | 5.0 |
| 4 | N5-C6-S7-C8 52°; C6-S7-C8-C9 -84°; C2 on C3 equatorial; S7 on C6 axial; O15 on C14 equatorial | 7.9 |

C#C[C@@H]1CN(C)CCO1

| conformer | shape | relative energy (kJ/mol) |
| --- | --- | --- |
| 1 | C2 on C3 equatorial; C6 on N5 equatorial | 0.0 |
| 2 | C2 on C3 equatorial; C6 on N5 axial | 15.2 |
| 3 | C2 on C3 axial; C6 on N5 axial | 17.4 |

O=C(Nc1cnc(/C=N/O)c(O)c1)Nc1nn[nH]n1

| conformer | shape | relative energy (kJ/mol) |
| --- | --- | --- |
| 1 | O1-C2-N3-C4 0°; C2-N3-C4-C5 -180°; N6-C7-C8-N9 -180°; C8-N9-O10-H23 -179°; C7-C11-O12-H24 0°; hydrogen bond N3-H···N16 1.93 Å; hydrogen bond O12-H···N9 1.82 Å | 0.0 |
| 2 | O1-C2-N3-C4 0°; C2-N3-C4-C5 179°; N6-C7-C8-N9 -180°; C8-N9-O10-H23 -180°; C7-C11-O12-H24 0°; hydrogen bond N3-H···N19 1.96 Å; hydrogen bond O12-H···N9 1.82 Å | 3.4 |
| 3 | O1-C2-N3-C4 0°; C2-N3-C4-C5 0°; N6-C7-C8-N9 -180°; C8-N9-O10-H23 -179°; C7-C11-O12-H24 0°; hydrogen bond N3-H···N16 1.92 Å; hydrogen bond O12-H···N9 1.82 Å | 3.6 |
| 4 | O1-C2-N3-C4 0°; C2-N3-C4-C5 -176°; N6-C7-C8-N9 -180°; C8-N9-O10-H23 0°; C7-C11-O12-H24 0°; hydrogen bond N3-H···N19 1.96 Å; hydrogen bond O12-H···N9 1.82 Å | 20.3 |
| 5 | O1-C2-N3-C4 3°; C2-N3-C4-C5 -180°; N6-C7-C8-N9 180°; C8-N9-O10-H23 -180°; C7-C11-O12-H24 0°; hydrogen bond O12-H···N9 1.81 Å | 30.3 |

O=C(Nc1cnc(/C=N\O)c(O)c1)Nc1nn[nH]n1

| conformer | shape | relative energy (kJ/mol) |
| --- | --- | --- |
| 1 | O1-C2-N3-C4 1°; C2-N3-C4-C5 -179°; N6-C7-C8-N9 -149°; C8-N9-O10-H23 -179°; C7-C11-O12-H24 -26°; hydrogen bond N3-H···N16 1.93 Å; hydrogen bond O12-H···O10 1.71 Å | 0.0 |
| 2 | O1-C2-N3-C4 -1°; C2-N3-C4-C5 3°; N6-C7-C8-N9 -149°; C8-N9-O10-H23 -179°; C7-C11-O12-H24 -26°; hydrogen bond N3-H···N16 1.93 Å; hydrogen bond O12-H···O10 1.70 Å | 3.3 |
| 3 | O1-C2-N3-C4 1°; C2-N3-C4-C5 179°; N6-C7-C8-N9 -149°; C8-N9-O10-H23 -179°; C7-C11-O12-H24 -25°; hydrogen bond N3-H···N19 1.96 Å; hydrogen bond O12-H···O10 1.71 Å | 3.4 |
| 4 | O1-C2-N3-C4 0°; C2-N3-C4-C5 179°; N6-C7-C8-N9 0°; C8-N9-O10-H23 0°; C7-C11-O12-H24 180°; hydrogen bond N3-H···N19 1.95 Å; hydrogen bond O10-H···N6 1.75 Å | 11.4 |
| 5 | O1-C2-N3-C4 0°; C2-N3-C4-C5 1°; N6-C7-C8-N9 -1°; C8-N9-O10-H23 0°; C7-C11-O12-H24 -180°; hydrogen bond N3-H···N16 1.91 Å; hydrogen bond O10-H···N6 1.75 Å | 15.5 |